## Calculated isomers (isolated molecules, 298.15 K)

### C8H11N7O4 (±0.04 eV)

isomer                                                    ΔH relative to the lowest isomer listed (eV)
COC(=O)[C@@H]1CC[C@H](/N=N/c2nnn[nH]2)[C@H]1[N+](=O)[O-]  0.000
N#CCN(O)[C@@H]1OC[C@@H](NO)[C@@H]1/N=N/c1cnno1            2.238

### C6H6O (±0.007 eV)

isomer         ΔH relative to the lowest isomer listed (eV)
C=C/C=C/C=C=O  0.000
C=C/C=C\C=C=O  0.036